## Pyramid cut from magnesium oxide, Mg13O13, heated, 1.5 ps at each temperature, calculated

temperature (K)	bonds left from before heating	pieces	outcome
300	98%	1	bends but holds
700	83%	1	rearranges
1100	74%	1	rearranges
1600	74%	1	rearranges
2200	74%	1	rearranges

## Stick-man cut from germanium, Ge47H56, heated, 1.5 ps at each temperature

temperature (K)  bonds left from before heating  pieces  outcome
300              100%                            1       holds its shape
700              100%                            1       holds its shape
1100             100%                            1       holds its shape
1600             100%                            1       holds its shape
2200             98%                             2       loses a piece

Pieces at the end of 2200 K: Ge47H54 and H2 (hydrogen)